## Enthalpies of isomers (calculated, gas phase, 298.15 K, machine-learned potential, ±1.3 kJ/mol)

### C9H7F3O2S

isomer	enthalpy above the lowest of these (kJ/mol)
O=C(/C=C/c1cccs1)OCC(F)(F)F	0
O=C(/C=C\c1cccs1)OCC(F)(F)F	18

### C5H10ClFO2S

isomer	enthalpy above the lowest of these (kJ/mol)
CS(=O)(=O)[C@H](Cl)CCCF	13
CS(=O)(=O)CC[C@H](Cl)CF	0

### C12H19BN4O5

isomer	enthalpy above the lowest of these (kJ/mol)
C[C@H](C(=O)O[C@@]12CCNC[C@@H]1CCO2)c1nncn1B(O)O	0
C[C@H](C(=O)O[C@]12CCNC[C@@H]1CCO2)c1nncn1B(O)O	18
C[C@H](C(=O)O[C@]12CCNC[C@H]1CCO2)c1nncn1B(O)O	14
C[C@H](C(=O)O[C@@]12CCNC[C@H]1CCO2)c1nncn1B(O)O	12